# Effects of one substituent (computed, isolated molecules, 298.15 K, ±0.6 kcal/mol)

## Bond dissociation enthalpy

substituent	molecule	product	bond dissociation enthalpy (kcal/mol)
dimethylamino	COC(=O)c1cccc2cc(N(C)C)[nH]c12	COC(=O)c1cccc2c1[N]C(N(C)C)=C2 + [H]	89.4
amino	COC(=O)c1cccc2cc(N)[nH]c12	COC(=O)c1cccc2c1[N]C(N)=C2 + [H]	91.1
methoxy	COC(=O)c1cccc2cc(OC)[nH]c12	COC(=O)c1cccc2c1[N]C(OC)=C2 + [H]	91.7
fluoro	COC(=O)c1cccc2cc(F)[nH]c12	COC(=O)c1cccc2c1[N]C(F)=C2 + [H]	94.9
methylthio	COC(=O)c1cccc2cc(SC)[nH]c12	COC(=O)c1cccc2c1[N]C(SC)=C2 + [H]	95.4
acetoxy	COC(=O)c1cccc2cc(OC(C)=O)[nH]c12	COC(=O)c1cccc2c1[N]C(OC(C)=O)=C2 + [H]	96.8
mercapto	COC(=O)c1cccc2cc(S)[nH]c12	COC(=O)c1cccc2c1[N]C(S)=C2 + [H]	96.9
chloro	COC(=O)c1cccc2cc(Cl)[nH]c12	COC(=O)c1cccc2c1[N]C(Cl)=C2 + [H]	98.1
bromo	COC(=O)c1cccc2cc(Br)[nH]c12	COC(=O)c1cccc2c1[N]C(Br)=C2 + [H]	98.5
tert-butyl	COC(=O)c1cccc2cc(C(C)(C)C)[nH]c12	COC(=O)c1cccc2c1[N]C(C(C)(C)C)=C2 + [H]	99.7
isopropyl	COC(=O)c1cccc2cc(C(C)C)[nH]c12	COC(=O)c1cccc2c1[N]C(C(C)C)=C2 + [H]	99.9
vinyl	C=Cc1cc2cccc(C(=O)OC)c2[nH]1	C=CC1=Cc2cccc(C(=O)OC)c2[N]1 + [H]	100.1
aminomethyl	COC(=O)c1cccc2cc(CN)[nH]c12	COC(=O)c1cccc2c1[N]C(CN)=C2 + [H]	100.3
methylsulfonyl	COC(=O)c1cccc2cc(S(C)(=O)=O)[nH]c12	COC(=O)c1cccc2c1[N]C(S(C)(=O)=O)=C2 + [H]	101.5
trifluoromethyl	COC(=O)c1cccc2cc(C(F)(F)F)[nH]c12	COC(=O)c1cccc2c1[N]C(C(F)(F)F)=C2 + [H]	101.9
acetyl	COC(=O)c1cccc2cc(C(C)=O)[nH]c12	COC(=O)c1cccc2c1[N]C(C(C)=O)=C2 + [H]	102.2
cyano	COC(=O)c1cccc2cc(C#N)[nH]c12	COC(=O)c1cccc2c1[N]C(C#N)=C2 + [H]	102.4
nitro	COC(=O)c1cccc2cc([N+](=O)[O-])[nH]c12	COC(=O)c1cccc2c1[N]C([N+](=O)[O-])=C2 + [H]	102.9
formyl	COC(=O)c1cccc2cc(C=O)[nH]c12	COC(=O)c1cccc2c1[N]C(C=O)=C2 + [H]	103.0
methoxycarbonyl	COC(=O)c1cc2cccc(C(=O)OC)c2[nH]1	COC(=O)C1=Cc2cccc(C(=O)OC)c2[N]1 + [H]	104.3

## Hydration of the carbonyl group with O

substituent	molecule	product	reaction enthalpy (kcal/mol)
amino	NCC(=O)COS(=O)(=O)O	NCC(O)(O)COS(=O)(=O)O	-10.4
aminomethyl	NCCC(=O)COS(=O)(=O)O	NCCC(O)(O)COS(=O)(=O)O	-8.4
trifluoromethyl	O=C(COS(=O)(=O)O)CC(F)(F)F	O=S(=O)(O)OCC(O)(O)CC(F)(F)F	-8.3
H	CC(=O)COS(=O)(=O)O	CC(O)(O)COS(=O)(=O)O	-7.3
carbamoyl	NC(=O)CC(=O)COS(=O)(=O)O	NC(=O)CC(O)(O)COS(=O)(=O)O	-7.1
methyl	CCC(=O)COS(=O)(=O)O	CCC(O)(O)COS(=O)(=O)O	-6.6

## Proton affinity

substituent	molecule	product	proton affinity (kcal/mol)
nitro	CC(=O)NCSC[N+](=O)[O-]	CC(=O)NC[SH+]C[N+](=O)[O-]	189.7
trifluoromethyl	CC(=O)NCSCC(F)(F)F	CC(=O)NC[SH+]CC(F)(F)F	194.4
bromo	CC(=O)NCSCBr	CC(=O)NC[SH+]CBr	195.9
acetoxy	CC(=O)NCSCOC(C)=O	CC(=O)NC[SH+]COC(C)=O	196.3
chloro	CC(=O)NCSCCl	CC(=O)NC[SH+]CCl	196.4
mercapto	CC(=O)NCSCS	CC(=O)NC[SH+]CS	200.7
formyl	CC(=O)NCSCC=O	CC(=O)NC[SH+]CC=O	200.9
4-pyridyl	CC(=O)NCSCc1ccncc1	CC(=O)NC[SH+]Cc1ccncc1	201.0
methoxy	COCSCNC(C)=O	COC[SH+]CNC(C)=O	202.3
ethynyl	C#CCSCNC(C)=O	C#CC[SH+]CNC(C)=O	203.2
vinyl	C=CCSCNC(C)=O	C=CC[SH+]CNC(C)=O	204.9
methyl	CCSCNC(C)=O	CC[SH+]CNC(C)=O	205.2
hydroxymethyl	CC(=O)NCSCCO	CC(=O)NC[SH+]CCO	206.1
acetyl	CC(=O)CSCNC(C)=O	CC(=O)C[SH+]CNC(C)=O	206.3
cyclopropyl	CC(=O)NCSCC1CC1	CC(=O)NC[SH+]CC1CC1	206.8
isopropyl	CC(=O)NCSCC(C)C	CC(=O)NC[SH+]CC(C)C	207.0
phenyl	CC(=O)NCSCc1ccccc1	CC(=O)NC[SH+]Cc1ccccc1	207.2
benzyl	CC(=O)NCSCCc1ccccc1	CC(=O)NC[SH+]CCc1ccccc1	207.6
tert-butyl	CC(=O)NCSCC(C)(C)C	CC(=O)NC[SH+]CC(C)(C)C	208.8
aminomethyl	CC(=O)NCSCCN	CC(=O)NC[SH+]CCN	209.5